Reaction energies (calculated, gas phase, 298.15 K, machine-learned potential, ±0.8 kcal/mol)

reaction	type	ΔH (kcal/mol)	Gibbs energy of reaction (kcal/mol)
CSc1cccc(C)c1 + nitric acid, O[N+](=O)[O-] -> CSc1cccc(C)c1[N+](=O)[O-] + water, O	nitration of the aromatic ring with nitric acid	-26.9	-25.0
CSc1cccc(C)c1 + hydrogen peroxide, OO -> Cc1cccc(S(C)=O)c1 + water, O	oxidation of the sulfur atom with hydrogen peroxide	-51.8	-50.1
CSc1cccc(C)c1 + chlorine, ClCl -> CSc1cccc(CCl)c1 + hydrogen chloride, Cl	chlorination of a saturated carbon	-28.0	-26.6
CSc1cccc(C)c1 + chlorine, ClCl -> CSc1ccc(Cl)c(C)c1 + hydrogen chloride, Cl	chlorination of the aromatic ring	-30.1	-29.0
CSc1cccc(C)c1 + chlorine, ClCl -> CSc1cc(C)ccc1Cl + hydrogen chloride, Cl	chlorination of the aromatic ring	-28.7	-28.0
CSc1cccc(C)c1 + chlorine, ClCl -> Cc1cccc(SCCl)c1 + hydrogen chloride, Cl	chlorination of a saturated carbon	-27.6	-26.7
CSc1cccc(C)c1 + nitric acid, O[N+](=O)[O-] -> CSc1cc(C)cc([N+](=O)[O-])c1 + water, O	nitration of the aromatic ring with nitric acid	-32.0	-30.3
CC(C)(C)c1cc(C2CC2)ccn1 + hydrogen, [H][H] -> CC(C)c1ccnc(C(C)(C)C)c1	opening of the three-membered ring with hydrogen	-36.4	-28.5
CC(C)(C)c1cc(C2CC2)ccn1 + chlorine, ClCl -> CC(C)(CCl)c1cc(C2CC2)ccn1 + hydrogen chloride, Cl	chlorination of a saturated carbon	-29.6	-28.9
CC(C)(C)c1cc(C2CC2)ccn1 + chlorine, ClCl -> CC(C)(C)c1cc(C2CC2)c(Cl)cn1 + hydrogen chloride, Cl	chlorination of the aromatic ring	-28.1	-27.7
CC(C)(C)c1cc(C2CC2)ccn1 + hydrogen, [H][H] -> CCCc1ccnc(C(C)(C)C)c1	opening of the three-membered ring with hydrogen	-35.4	-27.6
CC(C)(C)c1cc(C2CC2)ccn1 + methane, C -> ethane, CC + CC(C)c1cc(C2CC2)ccn1	exchange of groups with methane	4.2	2.5
CC(C)(C)c1cc(C2CC2)ccn1 + chlorine, ClCl -> CC(C)(C)c1cc(C2(Cl)CC2)ccn1 + hydrogen chloride, Cl	chlorination of a saturated carbon	-27.2	-26.4
CC(C)(C)c1cc(C2CC2)ccn1 + nitric acid, O[N+](=O)[O-] -> CC(C)(C)c1cc(C2CC2)c([N+](=O)[O-])cn1 + water, O	nitration of the aromatic ring with nitric acid	-26.3	-24.9
CN(C)C1(C)OCCO1 + chlorine, ClCl -> CN(C)C1(CCl)OCCO1 + hydrogen chloride, Cl	chlorination of a saturated carbon	-24.9	-24.4
CN(C)C1(C)OCCO1 + chlorine, ClCl -> CN(CCl)C1(C)OCCO1 + hydrogen chloride, Cl	chlorination of a saturated carbon	-33.6	-33.2
O=C(Nc1nnsc1Cc1nccnn1)c1ccsc1 + chlorine, ClCl -> O=C(Nc1nnsc1Cc1nccnn1)c1cscc1Cl + hydrogen chloride, Cl	chlorination of the aromatic ring	-26.1	-25.0
O=C(Nc1nnsc1Cc1nccnn1)c1ccsc1 + chlorine, ClCl -> O=C(Nc1nnsc1C(Cl)c1nccnn1)c1ccsc1 + hydrogen chloride, Cl	chlorination of a saturated carbon	-25.4	-24.5
O=C(Nc1nnsc1Cc1nccnn1)c1ccsc1 + chlorine, ClCl -> O=C(Nc1nnsc1Cc1nccnn1)c1csc(Cl)c1 + hydrogen chloride, Cl	chlorination of the aromatic ring	-24.4	-23.7
O=C(Nc1nnsc1Cc1nccnn1)c1ccsc1 + nitric acid, O[N+](=O)[O-] -> O=C(Nc1nnsc1Cc1nccnn1)c1cscc1[N+](=O)[O-] + water, O	nitration of the aromatic ring with nitric acid	-24.7	-22.6
O=C(Nc1nnsc1Cc1nccnn1)c1ccsc1 + water, O -> Nc1nnsc1Cc1nccnn1 + O=C(O)c1ccsc1	hydrolysis of the C(=O)-N bond	-0.6	-3.1
O=C(Nc1nnsc1Cc1nccnn1)c1ccsc1 + methane, C -> Cc1ccsc1 + O=CNc1nnsc1Cc1nccnn1	exchange of groups with methane	9.2	5.4
O=C(Nc1nnsc1Cc1nccnn1)c1ccsc1 + methane, C -> Cc1nccnn1 + Cc1snnc1NC(=O)c1ccsc1	exchange of groups with methane	1.9	-2.2
O=C(Nc1nnsc1Cc1nccnn1)c1ccsc1 + nitric acid, O[N+](=O)[O-] -> O=C(Nc1nnsc1Cc1nncc([N+](=O)[O-])n1)c1ccsc1 + water, O	nitration of the aromatic ring with nitric acid	-25.5	-23.5
COC(=O)c1cccc(OCc2ccccc2)c1 + nitric acid, O[N+](=O)[O-] -> COC(=O)c1cccc(OCc2cccc([N+](=O)[O-])c2)c1 + water, O	nitration of the aromatic ring with nitric acid	-30.4	-28.5
COC(=O)c1cccc(OCc2ccccc2)c1 + water, O -> methanol, CO + O=C(O)c1cccc(OCc2ccccc2)c1	hydrolysis of the C(=O)-O bond	4.9	3.6
COC(=O)c1cccc(OCc2ccccc2)c1 + chlorine, ClCl -> COC(=O)c1cccc(OCc2ccccc2Cl)c1 + hydrogen chloride, Cl	chlorination of the aromatic ring	-29.6	-28.6
COC(=O)c1cccc(OCc2ccccc2)c1 + chlorine, ClCl -> COC(=O)c1cccc(OC(Cl)c2ccccc2)c1 + hydrogen chloride, Cl	chlorination of a saturated carbon	-30.5	-30.2
COC(=O)c1cccc(OCc2ccccc2)c1 + methane, C -> COC(=O)c1cccc(OC)c1 + toluene, Cc1ccccc1	exchange of groups with methane	4.3	0.6
COC(=O)c1cccc(OCc2ccccc2)c1 + nitric acid, O[N+](=O)[O-] -> COC(=O)c1ccc([N+](=O)[O-])c(OCc2ccccc2)c1 + water, O	nitration of the aromatic ring with nitric acid	-25.0	-23.6
COC(=O)c1cccc(OCc2ccccc2)c1 + chlorine, ClCl -> COC(=O)c1cc(Cl)cc(OCc2ccccc2)c1 + hydrogen chloride, Cl	chlorination of the aromatic ring	-28.7	-28.0
COC(=O)c1cccc(OCc2ccccc2)c1 + chlorine, ClCl -> O=C(OCCl)c1cccc(OCc2ccccc2)c1 + hydrogen chloride, Cl	chlorination of a saturated carbon	-28.2	-27.1
FC(F)C(NC1CCCNCC1)C1CCOCOC1 + chlorine, ClCl -> FC(F)C(NC1CCCNCC1Cl)C1CCOCOC1 + hydrogen chloride, Cl	chlorination of a saturated carbon	-30.6	-29.2
FC(F)C(NC1CCCNCC1)C1CCOCOC1 + chlorine, ClCl -> FC(F)C(NC1CCCNCC1)C1(Cl)CCOCOC1 + hydrogen chloride, Cl	chlorination of a saturated carbon	-28.6	-27.2
FC(F)C(NC1CCCNCC1)C1CCOCOC1 + methane, C -> C1CNCCC(NCC2CCOCOC2)C1 + CC(F)F	exchange of groups with methane	1.7	-0.8
FC(F)C(NC1CCCNCC1)C1CCOCOC1 + methane, C -> CC(NC1CCCNCC1)C1CCOCOC1 + FCF	exchange of groups with methane	8.4	6.6
CP(C)Oc1nc[nH]n1 + chlorine, ClCl -> CP(C)Oc1n[nH]c(Cl)n1 + hydrogen chloride, Cl	chlorination of the aromatic ring	-26.5	-25.9
CP(C)Oc1nc[nH]n1 + nitric acid, O[N+](=O)[O-] -> CP(C)Oc1n[nH]c([N+](=O)[O-])n1 + water, O	nitration of the aromatic ring with nitric acid	-22.8	-21.3
CP(C)Oc1nc[nH]n1 + chlorine, ClCl -> CP(CCl)Oc1nc[nH]n1 + hydrogen chloride, Cl	chlorination of a saturated carbon	-26.0	-25.0
COC(=O)CC(O)COC(C)=O + water, O -> acetic acid, CC(=O)O + COC(=O)CC(O)CO	hydrolysis of the C(=O)-O bond	1.7	-0.8
COC(=O)CC(O)COC(C)=O -> COC(=O)C=CCOC(C)=O + water, O	loss of water	12.1	-1.0
COC(=O)CC(O)COC(C)=O + chlorine, ClCl -> COC(=O)C(Cl)C(O)COC(C)=O + hydrogen chloride, Cl	chlorination of a saturated carbon	-23.8	-24.3
COC(=O)CC(O)COC(C)=O + methane, C -> CC(=O)OCC(C)O + methyl acetate, COC(C)=O	exchange of groups with methane	3.1	-1.7
COC(=O)CC(O)COC(C)=O + water, O -> CC(=O)OCC(O)CC(=O)O + methanol, CO	hydrolysis of the C(=O)-O bond	5.5	2.8
COC(=O)CC(O)COC(C)=O -> COC(=O)CC=COC(C)=O + water, O	loss of water	12.7	-0.4
COC(=O)CC(O)COC(C)=O + methane, C -> ethane, CC + COC(=O)CC(O)COC=O	exchange of groups with methane	9.6	8.9
COC(=O)CC(O)COC(C)=O -> COC(=O)CC(=O)COC(C)=O + hydrogen, [H][H]	loss of hydrogen from the alcohol	18.4	8.8